Computed electron affinities of radicals (isolated molecules, 298.15 K, ±0.6 kcal/mol)

{"radical": "C1CCC23CCCC2[N]COCCC3C1", "anion": "C1CCC23CCCC2[N-]COCCC3C1", "electron_affinity_kcal_per_mol": 30.7}
{"radical": "CC(C)([NH])Cc1ccccc1", "anion": "CC(C)([NH-])Cc1ccccc1", "electron_affinity_kcal_per_mol": 25.7}